Isomers (computed, gas phase, 298.15 K, ±0.011 eV)

**C9H16O**

isomer: ΔH relative to the lowest isomer listed (eV)
- CC[C@H]1CCC[C@H](C=O)C1: 0.016
- CC[C@H]1CCC[C@@H](C=O)C1: 0.000

**C6H12OSi**

- OC/C(=C\[SiH3])C1CC1: 1.523
- C=C(C)C[C@H]([SiH3])C=O: 0.655
- C=CCO[SiH2]C1CC1: 0.338
- CC#C[SiH2]OCCC: 0.000

**C8H9NO3**

- C#CC[C@H]1NC(=O)[C@H]1CC(=O)O: 0.061
- C#CC[C@H]1NC(=O)[C@@H]1CC(=O)O: 0.000

**C13H23F2NO4S**

- C[C@H]1C[C@](C)(S(N)(=O)=O)C[C@@H](/C(=C/C(F)F)CCO)CO1: 0.060
- C[C@H]1C[C@](C)(S(N)(=O)=O)C[C@H](/C(=C\C(F)F)CCO)CO1: 0.057
- C[C@H]1C[C@](C)(S(N)(=O)=O)C[C@H](/C(=C/C(F)F)CCO)CO1: 0.009
- C[C@H]1C[C@](C)(S(N)(=O)=O)C[C@@H](/C(=C\C(F)F)CCO)CO1: 0.000